**Isomers, calculated (isolated molecules, 298.15 K)**

**C11H14N2O2 (±3 kJ/mol)**

isomer: ΔH relative to the lowest isomer listed (kJ/mol)
- O=C(NOc1ccccc1)NC1CCC1: 154.4
- Nc1ccc([C@@H](NC2CC2)C(=O)O)cc1: 18.2
- Nc1ccc(N[C@@H](C(=O)O)C2CC2)cc1: 6.7
- C=C(C)NC(=O)Nc1ccc(OC)cc1: 0.0

**C16H18F3N3 (±4 kJ/mol)**

- FC(F)(F)c1cc(C#C[C@@]23CCC[C@@H]2[C@H]2CCC[C@H]2N3)n[nH]1: 180.9
- C[C@@H]([C@@H]1CCCc2cccc(C(F)(F)F)c2C1)n1cnnc1: 0.0

**C10H20N2S (±1 kJ/mol)**

- CN[C@@H]1C[C@@H]2CCCSC[C@@H]2CN1: 12.3
- CN[C@@H]1C[C@H]2CCCSC[C@H]2CN1: 11.5
- CN[C@@H]1C[C@H]2CCCSC[C@@H]2CN1: 5.5
- CN[C@@H]1C[C@@H]2CCCSC[C@H]2CN1: 0.0

**C9H13N3O (±1 kJ/mol)**

- CC(C)(C)c1nccc(/C=N\O)n1: 3.9
- CC(C)(C)c1nccc(/C=N/O)n1: 0.0

**C2H5N3 (±1 kJ/mol)**

- [N-]=[N+]=CCN: 106.8
- CC(N)=[N+]=[N-]: 106.6
- CCN=[N+]=[N-]: 92.9
- C1CNN=N1: 81.4
- N=C=NCN: 0.0

**C4H7F3O2Si (±1.9 kJ/mol)**

- CC(=O)[SiH2]COC(F)(F)F: 153.4
- O=C(O)C[SiH2]CC(F)(F)F: 0.0

**C8H11F3O (±0.9 kJ/mol)**

- CC(C)/C=C\C(=O)CC(F)(F)F: 7.6
- CC(C)/C=C/C(=O)CC(F)(F)F: 0.0

**C14H19N5O2S (±1.3 kJ/mol)**

- N#Cc1nccc(S(=O)(=O)N[C@@H]2CN[C@H]3CCCCC[C@@H]32)n1: 12.4
- N#Cc1nccc(S(=O)(=O)N[C@@H]2CN[C@@H]3CCCCC[C@H]32)n1: 10.2
- N#Cc1nccc(S(=O)(=O)N[C@@H]2CN[C@H]3CCCCC[C@H]32)n1: 7.0
- N#Cc1nccc(S(=O)(=O)N[C@@H]2CN[C@@H]3CCCCC[C@@H]32)n1: 0.0